# Computed bonds broken and formed (gas phase, 298.15 K, bond dissociation enthalpies in kcal/mol, from a machine-learned potential, ±0.6 kcal/mol)

COC(=O)c1cccc(C=CC[N+](=O)[O-])c1 + hydrogen sulfide (S) → COC(=O)c1cccc(C=CS)c1 + nitromethane (C[N+](=O)[O-])
Broken: C-C in COC(=O)c1cccc(C=CC[N+](=O)[O-])c1 100.7, S-H in hydrogen sulfide (S) 90.9
Formed: C-S in COC(=O)c1cccc(C=CS)c1 86.6, C-H in nitromethane (C[N+](=O)[O-]) 101.0
ΔH = 191.6 - 187.6 = 4.0 kcal/mol

COc1ccc(C(C)=O)s1 + hydrogen chloride (Cl) → COc1sc(C(C)=O)cc1Cl + hydrogen ([H][H])
Broken: C-H in COc1ccc(C(C)=O)s1 116.0, Cl-H in hydrogen chloride (Cl) 103.0
Formed: C-Cl in COc1sc(C(C)=O)cc1Cl 97.4, H-H in hydrogen ([H][H]) 104.1
ΔH = 219.0 - 201.5 = 17.5 kcal/mol